# Calculated electron affinities of radicals (isolated molecules, 298.15 K, from a machine-learned potential, ±0.4 kcal/mol)

radical: anion, electron affinity (kcal/mol)
[C]#CCCC([SiH3])=S: [C-]#CCCC([SiH3])=S, 78.3
N#C[CH]N=CCS: N#C[CH-]N=CCS, 47.8
N#CCN=CC[S]: N#CCN=CC[S-], 62.0